Distorted molecules, calculated positions (Å), relaxed positions (Å), forces (kJ/mol/Å, ±0.9) and work on the way back, half of force times distance (kJ/mol). Atoms in the order of the SMILES, hydrogens last

C#CC/C=C/S[C@@H](C=C)c1ccc(C)cc1

C1: at (-1.429, -4.544, 3.206); relaxed (-1.418, -4.566, 3.230); force (68.7, 95.0, 81.5); work (0.3)
C2: at (-0.848, -3.661, 3.817); relaxed (-0.843, -3.674, 3.802); force (-157.4, -247.6, -189.6); work (2.6)
C3: at (-0.186, -2.597, 4.446); relaxed (-0.149, -2.583, 4.480); force (154.8, 79.2, 203.0); work (6.9)
C4: at (0.044, -1.379, 3.636); relaxed (0.046, -1.353, 3.635); force (23.3, 63.1, 54.5); work (0.8)
C5: at (-0.408, -1.224, 2.416); relaxed (-0.416, -1.210, 2.391); force (-97.9, -17.5, -213.5); work (2.9)
S6: at (-0.296, 0.295, 1.516); relaxed (-0.278, 0.297, 1.511); force (8.2, -23.1, 15.2); work (0.0)
C7: at (0.046, -0.324, -0.205); relaxed (0.047, -0.341, -0.181); force (126.0, -117.9, 161.6); work (3.0)
C8: at (-1.054, -1.130, -0.682); relaxed (-1.102, -1.169, -0.663); force (-268.5, -335.8, -67.2); work (12.4)
C9: at (-1.034, -2.523, -0.854); relaxed (-1.030, -2.487, -0.843); force (31.9, 394.5, 36.3); work (7.4)
C10: at (0.328, 0.835, -1.021); relaxed (0.317, 0.860, -1.052); force (-64.8, 302.3, -192.4); work (7.1)
C11: at (-0.705, 1.839, -1.285); relaxed (-0.670, 1.822, -1.279); force (220.8, -92.3, -18.8); work (4.6)
C12: at (-0.391, 2.927, -2.099); relaxed (-0.410, 2.921, -2.084); force (-66.5, -102.2, 113.9); work (1.8)
C13: at (0.877, 3.071, -2.652); relaxed (0.838, 3.096, -2.685); force (-158.2, 235.7, -133.5); work (8.2)
C14: at (1.086, 4.314, -3.526); relaxed (1.110, 4.298, -3.545); force (208.7, -175.6, -81.3); work (4.7)
C15: at (1.823, 2.136, -2.464); relaxed (1.818, 2.135, -2.453); force (87.2, -99.9, 44.4); work (0.1)
C16: at (1.562, 1.029, -1.649); relaxed (1.561, 1.032, -1.645); force (-56.6, -2.8, 37.1); work (0.1)
H17: at (-1.926, -5.354, 2.733); relaxed (-1.926, -5.355, 2.735); force (-0.8, 3.1, -2.4); work (0.0)
H18: at (0.813, -2.928, 4.812); relaxed (0.824, -2.939, 4.823); force (-49.6, -1.8, -16.1); work (-0.4)
H19: at (-0.727, -2.352, 5.372); relaxed (-0.705, -2.316, 5.383); force (7.8, 14.5, -17.7); work (0.2)
H20: at (0.584, -0.554, 4.089); relaxed (0.592, -0.542, 4.103); force (1.5, -16.7, 18.1); work (0.0)
H21: at (-0.969, -2.026, 1.888); relaxed (-0.957, -2.011, 1.900); force (43.2, 53.8, 46.9); work (0.9)
H22: at (0.947, -0.966, -0.127); relaxed (0.946, -0.955, -0.129); force (-33.4, 36.9, -2.8); work (0.2)
H23: at (-2.053, -0.635, -0.804); relaxed (-2.029, -0.640, -0.849); force (106.5, -29.2, -6.7); work (1.5)
H24: at (-0.116, -3.022, -0.672); relaxed (-0.114, -3.031, -0.652); force (56.6, -60.8, 4.9); work (0.4)
H25: at (-1.878, -3.038, -1.242); relaxed (-1.883, -3.053, -1.189); force (-46.7, -32.8, -5.9); work (0.2)
H26: at (-1.669, 1.725, -0.845); relaxed (-1.642, 1.717, -0.815); force (-49.1, 1.8, 19.9); work (-0.4)
H27: at (-1.170, 3.655, -2.249); relaxed (-1.187, 3.658, -2.247); force (2.3, 27.8, -22.7); work (0.0)
H28: at (2.116, 4.257, -4.010); relaxed (2.098, 4.244, -3.995); force (-118.0, 15.3, 60.8); work (1.4)
H29: at (1.052, 5.195, -2.952); relaxed (1.057, 5.216, -2.959); force (-10.5, 108.8, 72.0); work (0.9)
H30: at (0.385, 4.391, -4.342); relaxed (0.376, 4.379, -4.347); force (-39.5, -10.4, -8.9); work (0.3)
H31: at (2.774, 2.294, -2.947); relaxed (2.793, 2.251, -2.908); force (25.0, -28.4, 7.4); work (1.0)
H32: at (2.324, 0.302, -1.474); relaxed (2.339, 0.297, -1.477); force (45.4, -36.8, 1.5); work (0.4)

Sum of the work: 69.7 kJ/mol. Energy above the relaxed shape: 69.6 kJ/mol

CC(=O)NCF

C1: at (0.375, -1.708, 0.371); relaxed (0.555, -1.791, 0.280); force (658.2, -302.0, -442.4); work (91.9)
C2: at (0.396, -0.552, -0.395); relaxed (0.338, -0.482, -0.432); force (-307.5, 732.0, -291.1); work (39.9)
O3: at (0.627, -0.170, -1.581); relaxed (0.749, -0.257, -1.549); force (58.6, -288.0, 292.1); work (20.8)
N4: at (-0.287, 0.422, 0.381); relaxed (-0.422, 0.431, 0.267); force (128.4, 28.5, -59.1); work (-5.2)
C5: at (-0.499, 1.726, -0.178); relaxed (-0.622, 1.744, -0.216); force (-507.7, -336.0, -470.9); work (37.1)
F6: at (0.318, 2.631, 0.066); relaxed (0.369, 2.604, 0.242); force (449.5, 466.0, 337.9); work (34.9)
H7: at (-0.324, -2.364, 0.133); relaxed (-0.343, -2.401, 0.193); force (-330.9, -258.3, -44.5); work (6.6)
H8: at (1.337, -2.173, -0.194); relaxed (1.380, -2.312, -0.194); force (-165.8, -11.1, 120.8); work (-2.8)
H9: at (0.774, -1.635, 1.275); relaxed (0.769, -1.645, 1.337); force (57.3, 48.4, 398.6); work (12.0)
H10: at (-0.531, 0.182, 1.350); relaxed (-0.633, 0.238, 1.229); force (8.1, 59.9, -90.3); work (6.7)
H11: at (-1.553, 1.935, 0.027); relaxed (-1.569, 2.140, 0.143); force (15.8, 75.8, 71.9); work (11.8)
H12: at (-0.457, 1.854, -1.354); relaxed (-0.572, 1.729, -1.299); force (-63.9, -215.3, 177.1); work (22.0)

Sum of the work: 275.8 kJ/mol. Energy above the relaxed shape: 285.1 kJ/mol

O[C@@H](/C=C/C(F)(F)F)c1ccc(C(F)(F)F)cc1

O1: at (-1.743, -0.058, -2.035); relaxed (-1.707, -0.108, -2.038); force (-128.0, -301.8, -6.0); work (5.2)
C2: at (-0.410, 0.257, -1.749); relaxed (-0.378, 0.247, -1.702); force (79.9, -163.7, 120.8); work (4.9)
C3: at (-0.382, 1.707, -1.423); relaxed (-0.343, 1.715, -1.409); force (614.3, -302.9, 31.1); work (11.0)
C4: at (-1.375, 2.441, -1.440); relaxed (-1.419, 2.493, -1.429); force (-837.8, 452.0, -118.1); work (29.5)
C5: at (-1.298, 3.971, -1.202); relaxed (-1.357, 3.949, -1.120); force (-330.7, -494.0, 352.4); work (29.6)
F6: at (-1.891, 4.645, -2.106); relaxed (-1.787, 4.682, -2.155); force (75.5, 176.3, -196.1); work (12.0)
F7: at (-2.232, 4.139, -0.101); relaxed (-2.142, 4.256, -0.077); force (172.9, 22.6, -65.6); work (8.3)
F8: at (-0.108, 4.274, -0.796); relaxed (-0.124, 4.369, -0.823); force (63.3, 185.0, -31.1); work (8.7)
C9: at (0.196, -0.635, -0.595); relaxed (0.133, -0.544, -0.516); force (-394.6, 404.0, 246.7); work (40.6)
C10: at (-0.635, -0.435, 0.691); relaxed (-0.602, -0.567, 0.671); force (327.6, -425.0, 45.3); work (33.0)
C11: at (-0.130, -1.272, 1.803); relaxed (-0.147, -1.293, 1.760); force (-187.9, 164.2, -147.1); work (3.0)
C12: at (1.078, -1.983, 1.593); relaxed (1.054, -1.994, 1.669); force (98.2, -99.7, 292.8); work (10.5)
C13: at (1.610, -2.845, 2.863); relaxed (1.522, -2.822, 2.830); force (-330.3, 270.9, -279.7); work (22.3)
F14: at (2.909, -2.864, 2.849); relaxed (2.856, -2.907, 2.875); force (85.4, -39.2, 98.4); work (-0.1)
F15: at (1.096, -4.045, 2.731); relaxed (1.056, -4.076, 2.757); force (33.4, -148.1, 39.7); work (2.1)
F16: at (1.068, -2.325, 3.989); relaxed (1.113, -2.322, 3.999); force (121.9, -33.5, -1.9); work (2.7)
C17: at (1.912, -2.023, 0.500); relaxed (1.795, -1.975, 0.496); force (-737.2, 638.0, -150.9); work (58.7)
C18: at (1.443, -1.141, -0.625); relaxed (1.328, -1.250, -0.596); force (-15.0, -320.7, 356.9); work (23.5)
H19: at (-1.939, -1.077, -2.023); relaxed (-1.743, -1.062, -2.140); force (100.7, 291.1, 0.9); work (12.0)
H20: at (0.226, 0.040, -2.581); relaxed (0.291, 0.058, -2.550); force (40.1, 17.9, -93.9); work (0.0)
H21: at (0.597, 2.186, -1.169); relaxed (0.627, 2.126, -1.162); force (-68.5, -81.3, -35.5); work (1.3)
H22: at (-2.528, 2.086, -1.674); relaxed (-2.399, 2.111, -1.674); force (322.2, 84.2, 56.2); work (21.8)
H23: at (-1.630, -0.009, 0.764); relaxed (-1.529, -0.014, 0.732); force (33.5, 24.8, -39.7); work (2.3)
H24: at (-0.746, -1.396, 2.788); relaxed (-0.714, -1.311, 2.679); force (142.3, 37.3, -191.8); work (14.3)
H25: at (2.668, -2.594, 0.508); relaxed (2.724, -2.519, 0.434); force (550.0, -360.8, -31.9); work (3.1)
H26: at (1.879, -1.210, -1.535); relaxed (1.898, -1.238, -1.516); force (168.7, 2.4, -252.1); work (-0.8)

Sum of the work: 359.6 kJ/mol. Energy above the relaxed shape: 371.5 kJ/mol